Calculated effects of one substituent (gas phase, 298.15 K, machine-learned potential, ±0.02 eV)

Bond dissociation enthalpy

| substituent | molecule | product | bond dissociation enthalpy (eV) |
| --- | --- | --- | --- |
| cyclopropyl | CN(C)c1cccc(CC2CC2)c1 | CN(C)c1[c]ccc(CC2CC2)c1 + [H] | 4.826 |
| ethyl | CCCc1cccc(N(C)C)c1 | CCCc1cc[c]c(N(C)C)c1 + [H] | 4.831 |
| allyl | C=CCCc1cccc(N(C)C)c1 | C=CCCc1cc[c]c(N(C)C)c1 + [H] | 4.832 |
| propargyl | C#CCCc1cccc(N(C)C)c1 | C#CCCc1cc[c]c(N(C)C)c1 + [H] | 4.833 |
| H | Cc1cccc(N(C)C)c1 | Cc1cc[c]c(N(C)C)c1 + [H] | 4.833 |
| chloromethyl | CN(C)c1cccc(CCCl)c1 | CN(C)c1[c]ccc(CCCl)c1 + [H] | 4.836 |
| carbamoyl | CN(C)c1cccc(CC(N)=O)c1 | CN(C)c1[c]ccc(CC(N)=O)c1 + [H] | 4.837 |

| substituent | molecule | product | bond dissociation enthalpy (eV) |
| --- | --- | --- | --- |
| acetamido | CC(=O)Nc1cccc(S(=O)(=O)NCO)c1 | CC(=O)Nc1cccc(S(=O)(=O)N[CH]O)c1 + [H] | 4.109 |
| dimethylamino | CN(C)c1cccc(S(=O)(=O)NCO)c1 | CN(C)c1cccc(S(=O)(=O)N[CH]O)c1 + [H] | 4.109 |
| acetyl | CC(=O)c1cccc(S(=O)(=O)NCO)c1 | CC(=O)c1cccc(S(=O)(=O)N[CH]O)c1 + [H] | 4.112 |
| tert-butyl | CC(C)(C)c1cccc(S(=O)(=O)NCO)c1 | CC(C)(C)c1cccc(S(=O)(=O)N[CH]O)c1 + [H] | 4.113 |
| mercapto | O=S(=O)(NCO)c1cccc(S)c1 | O=S(=O)(N[CH]O)c1cccc(S)c1 + [H] | 4.117 |
| cyclopropyl | O=S(=O)(NCO)c1cccc(C2CC2)c1 | O=S(=O)(N[CH]O)c1cccc(C2CC2)c1 + [H] | 4.117 |
| hydroxy | O=S(=O)(NCO)c1cccc(O)c1 | O=S(=O)(N[CH]O)c1cccc(O)c1 + [H] | 4.118 |
| methyl | Cc1cccc(S(=O)(=O)NCO)c1 | Cc1cccc(S(=O)(=O)N[CH]O)c1 + [H] | 4.119 |
| ethyl | CCc1cccc(S(=O)(=O)NCO)c1 | CCc1cccc(S(=O)(=O)N[CH]O)c1 + [H] | 4.119 |
| acetoxy | CC(=O)Oc1cccc(S(=O)(=O)NCO)c1 | CC(=O)Oc1cccc(S(=O)(=O)N[CH]O)c1 + [H] | 4.121 |
| carbamoyl | NC(=O)c1cccc(S(=O)(=O)NCO)c1 | NC(=O)c1cccc(S(=O)(=O)N[CH]O)c1 + [H] | 4.123 |
| H | O=S(=O)(NCO)c1ccccc1 | O=S(=O)(N[CH]O)c1ccccc1 + [H] | 4.124 |
| vinyl | C=Cc1cccc(S(=O)(=O)NCO)c1 | C=Cc1cccc(S(=O)(=O)N[CH]O)c1 + [H] | 4.124 |
| trifluoromethyl | O=S(=O)(NCO)c1cccc(C(F)(F)F)c1 | O=S(=O)(N[CH]O)c1cccc(C(F)(F)F)c1 + [H] | 4.124 |
| ethynyl | C#Cc1cccc(S(=O)(=O)NCO)c1 | C#Cc1cccc(S(=O)(=O)N[CH]O)c1 + [H] | 4.124 |
| phenyl | O=S(=O)(NCO)c1cccc(-c2ccccc2)c1 | O=S(=O)(N[CH]O)c1cccc(-c2ccccc2)c1 + [H] | 4.125 |
| chloro | O=S(=O)(NCO)c1cccc(Cl)c1 | O=S(=O)(N[CH]O)c1cccc(Cl)c1 + [H] | 4.125 |
| carboxy | O=C(O)c1cccc(S(=O)(=O)NCO)c1 | O=C(O)c1cccc(S(=O)(=O)N[CH]O)c1 + [H] | 4.125 |
| amino | Nc1cccc(S(=O)(=O)NCO)c1 | Nc1cccc(S(=O)(=O)N[CH]O)c1 + [H] | 4.125 |
| fluoro | O=S(=O)(NCO)c1cccc(F)c1 | O=S(=O)(N[CH]O)c1cccc(F)c1 + [H] | 4.125 |
| bromo | O=S(=O)(NCO)c1cccc(Br)c1 | O=S(=O)(N[CH]O)c1cccc(Br)c1 + [H] | 4.127 |
| hydroxymethyl | O=S(=O)(NCO)c1cccc(CO)c1 | O=S(=O)(N[CH]O)c1cccc(CO)c1 + [H] | 4.128 |
| aminomethyl | NCc1cccc(S(=O)(=O)NCO)c1 | NCc1cccc(S(=O)(=O)N[CH]O)c1 + [H] | 4.129 |
| cyano | N#Cc1cccc(S(=O)(=O)NCO)c1 | N#Cc1cccc(S(=O)(=O)N[CH]O)c1 + [H] | 4.131 |
| methoxy | COc1cccc(S(=O)(=O)NCO)c1 | COc1cccc(S(=O)(=O)N[CH]O)c1 + [H] | 4.132 |
| isopropyl | CC(C)c1cccc(S(=O)(=O)NCO)c1 | CC(C)c1cccc(S(=O)(=O)N[CH]O)c1 + [H] | 4.133 |
| nitro | O=[N+]([O-])c1cccc(S(=O)(=O)NCO)c1 | O=[N+]([O-])c1cccc(S(=O)(=O)N[CH]O)c1 + [H] | 4.134 |
| methylthio | CSc1cccc(S(=O)(=O)NCO)c1 | CSc1cccc(S(=O)(=O)N[CH]O)c1 + [H] | 4.142 |
| methylsulfonyl | CS(=O)(=O)c1cccc(S(=O)(=O)NCO)c1 | CS(=O)(=O)c1cccc(S(=O)(=O)N[CH]O)c1 + [H] | 4.145 |
| methoxycarbonyl | COC(=O)c1cccc(S(=O)(=O)NCO)c1 | COC(=O)c1cccc(S(=O)(=O)N[CH]O)c1 + [H] | 4.220 |
| formyl | O=Cc1cccc(S(=O)(=O)NCO)c1 | O=Cc1cccc(S(=O)(=O)N[CH]O)c1 + [H] | 4.306 |

Hydrogenation of the C#C bond to C=C with [H][H]

| substituent | molecule | product | reaction enthalpy (eV) |
| --- | --- | --- | --- |
| acetamido | CC(=O)NC#CCCN | CC(=O)NC=CCCN | -2.113 |
| 2-oxopropyl | CC(=O)CC#CCCN | CC(=O)CC=CCCN | -1.724 |
| H | C#CCCN | C=CCCN | -1.718 |
| benzyl | NCCC#CCc1ccccc1 | NCCC=CCc1ccccc1 | -1.714 |
| aminomethyl | NCC#CCCN | NCC=CCCN | -1.696 |
| allyl | C=CCC#CCCN | C=CCC=CCCN | -1.659 |
| methyl | CC#CCCN | CC=CCCN | -1.652 |
| 2-hydroxyethyl | NCCC#CCCO | NCCC=CCCO | -1.644 |